Calculated bond dissociation enthalpy by substituent (isolated molecules, 298.15 K, machine-learned potential, ±2 kJ/mol):

substituent: molecule, product, bond dissociation enthalpy (kJ/mol)
hydroxymethyl: OCCCCc1ccccc1, OCC[CH]Cc1ccccc1 + [H], 411.2
mercapto: SCCCc1ccccc1, SC[CH]Cc1ccccc1 + [H], 411.2
chloro: ClCCCc1ccccc1, ClC[CH]Cc1ccccc1 + [H], 412.4
H: CCCc1ccccc1, C[CH]Cc1ccccc1 + [H], 414.5
acetyl: CC(=O)CCCc1ccccc1, CC(=O)C[CH]Cc1ccccc1 + [H], 414.9
formyl: O=CCCCc1ccccc1, O=CC[CH]Cc1ccccc1 + [H], 414.9
ethyl: CCCCCc1ccccc1, CCC[CH]Cc1ccccc1 + [H], 415.3
cyclopropyl: c1ccc(CCCC2CC2)cc1, [CH](Cc1ccccc1)CC1CC1 + [H], 415.5
methyl: CCCCc1ccccc1, CC[CH]Cc1ccccc1 + [H], 415.5
methoxymethyl: COCCCCc1ccccc1, COCC[CH]Cc1ccccc1 + [H], 415.8
vinyl: C=CCCCc1ccccc1, C=CC[CH]Cc1ccccc1 + [H], 416.3
hydroxy: OCCCc1ccccc1, OC[CH]Cc1ccccc1 + [H], 416.3
acetamido: CC(=O)NCCCc1ccccc1, CC(=O)NC[CH]Cc1ccccc1 + [H], 416.7
trifluoromethyl: FC(F)(F)CCCc1ccccc1, FC(F)(F)C[CH]Cc1ccccc1 + [H], 416.9
carboxy: O=C(O)CCCc1ccccc1, O=C(O)C[CH]Cc1ccccc1 + [H], 417.0
nitro: O=[N+]([O-])CCCc1ccccc1, O=[N+]([O-])C[CH]Cc1ccccc1 + [H], 417.4
amino: NCCCc1ccccc1, NC[CH]Cc1ccccc1 + [H], 419.5
methoxy: COCCCc1ccccc1, COC[CH]Cc1ccccc1 + [H], 420.2
ethynyl: C#CCCCc1ccccc1, C#CC[CH]Cc1ccccc1 + [H], 420.5
cyano: N#CCCCc1ccccc1, N#CC[CH]Cc1ccccc1 + [H], 421.7

tert-butyl: CP(C)CSSCC(C)(C)C, CP(C)[CH]SSCC(C)(C)C + [H], 375.3
cyclopropyl: CP(C)CSSCC1CC1, CP(C)[CH]SSCC1CC1 + [H], 377.0
H: CSSCP(C)C, CSS[CH]P(C)C + [H], 378.6
silyl: CP(C)CSSC[SiH3], CP(C)[CH]SSC[SiH3] + [H], 379.3
cyano: CP(C)CSSCC#N, CP(C)[CH]SSCC#N + [H], 384.6
methylsulfonyl: CP(C)CSSCS(C)(=O)=O, CP(C)[CH]SSCS(C)(=O)=O + [H], 386.5

vinyl: C=CCOC(=O)C(O)C(C)C, [CH2]C=C + CC(C)C(O)C([O])=O, 320.9
cyano: CC(C)C(O)C(=O)OCC#N, CC(C)C(O)C([O])=O + [CH2]C#N, 328.4
phenyl: CC(C)C(O)C(=O)OCc1ccccc1, CC(C)C(O)C([O])=O + [CH2]c1ccccc1, 334.8
acetyl: CC(=O)COC(=O)C(O)C(C)C, [CH2]C(C)=O + CC(C)C(O)C([O])=O, 354.7
carboxy: CC(C)C(O)C(=O)OCC(=O)O, CC(C)C(O)C([O])=O + [CH2]C(=O)O, 357.3
mercapto: CC(C)C(O)C(=O)OCS, CC(C)C(O)C([O])=O + [CH2]S, 358.8
methoxycarbonyl: COC(=O)COC(=O)C(O)C(C)C, [CH2]C(=O)OC + CC(C)C(O)C([O])=O, 359.5
dimethylamino: CC(C)C(O)C(=O)OCN(C)C, CC(C)C(O)C([O])=O + [CH2]N(C)C, 370.7
acetamido: CC(=O)NCOC(=O)C(O)C(C)C, [CH2]NC(C)=O + CC(C)C(O)C([O])=O, 373.9
methylsulfonyl: CC(C)C(O)C(=O)OCS(C)(=O)=O, CC(C)C(O)C([O])=O + [CH2]S(C)(=O)=O, 375.4
trifluoromethyl: CC(C)C(O)C(=O)OCC(F)(F)F, CC(C)C(O)C([O])=O + [CH2]C(F)(F)F, 375.8
acetoxy: CC(=O)OCOC(=O)C(O)C(C)C, [CH2]OC(C)=O + CC(C)C(O)C([O])=O, 385.8
methyl: CCOC(=O)C(O)C(C)C, [CH2]C + CC(C)C(O)C([O])=O, 386.0
hydroxymethyl: CC(C)C(O)C(=O)OCCO, CC(C)C(O)C([O])=O + [CH2]CO, 386.3
methoxy: COCOC(=O)C(O)C(C)C, [CH2]OC + CC(C)C(O)C([O])=O, 387.5
ethyl: CCCOC(=O)C(O)C(C)C, [CH2]CC + CC(C)C(O)C([O])=O, 388.1
aminomethyl: CC(C)C(O)C(=O)OCCN, CC(C)C(O)C([O])=O + [CH2]CN, 389.8
isopropyl: CC(C)COC(=O)C(O)C(C)C, [CH2]C(C)C + CC(C)C(O)C([O])=O, 390.6
tert-butyl: CC(C)C(O)C(=O)OCC(C)(C)C, CC(C)C(O)C([O])=O + [CH2]C(C)(C)C, 392.4
benzyl: CC(C)C(O)C(=O)OCCc1ccccc1, CC(C)C(O)C([O])=O + [CH2]Cc1ccccc1, 393.9